**Conformers (computed, isolated molecules, atoms numbered as in the SMILES, hydrogens last, machine-learned potential, ±0.4 kJ/mol)**

O=C1NC(=O)[C@@H]([N+](=O)[O-])[C@@H]1S

{"conformer": "1", "shape": "C4-C6-N7-O8 64°; C6-C10-S11-H15 -162°", "delta_e_kj_per_mol": 0.00}
{"conformer": "2", "shape": "C4-C6-N7-O8 -113°; C6-C10-S11-H15 -62°", "delta_e_kj_per_mol": 4.77}

15
O=C1NC(=O)[C@@H]([N+](=O)[O-])[C@@H]1S conformer 1, 0.00 kJ/mol
O 2.082 1.641 -0.216
C 1.040 1.065 -0.067
N -0.216 1.648 -0.072
C -1.264 0.772 0.089
O -2.431 1.041 0.138
C -0.656 -0.637 0.179
N -1.062 -1.367 -1.066
O -0.624 -0.918 -2.116
O -1.791 -2.330 -0.942
C 0.854 -0.419 0.212
S 1.478 -0.793 1.876
H -0.353 2.639 -0.191
H -1.071 -1.192 1.013
H 1.374 -1.004 -0.541
H 2.638 -0.147 1.703

15
O=C1NC(=O)[C@@H]([N+](=O)[O-])[C@@H]1S conformer 2, 4.77 kJ/mol
O -0.082 2.726 0.122
C 0.070 1.541 0.187
N 0.458 0.838 1.322
C 0.445 -0.532 1.195
O 0.731 -1.338 2.035
C -0.029 -0.838 -0.234
N -1.408 -1.418 -0.109
O -1.557 -2.586 -0.407
O -2.274 -0.654 0.294
C -0.070 0.518 -0.936
S 1.231 0.735 -2.175
H 0.651 1.295 2.199
H 0.585 -1.590 -0.713
H -1.009 0.688 -1.457
H 2.259 0.616 -1.325

O=C1NC(=O)[C@H](S)[C@@H]1[N+](=O)[O-]

{"conformer": "1", "shape": "C4-C6-S7-H14 -53°; C6-C8-N9-O10 124°", "delta_e_kj_per_mol": 0.00}
{"conformer": "2", "shape": "C4-C6-S7-H14 20°; C6-C8-N9-O10 -72°", "delta_e_kj_per_mol": 3.95}

15
O=C1NC(=O)[C@H](S)[C@@H]1[N+](=O)[O-] conformer 1, 0.00 kJ/mol
O -0.995 1.924 -1.606
C -0.324 1.217 -0.907
N 1.020 0.957 -1.037
C 1.553 0.111 -0.071
O 2.662 -0.339 -0.076
C 0.472 -0.050 1.000
S 0.476 -1.611 1.884
C -0.814 0.407 0.301
N -1.573 -0.763 -0.245
O -2.724 -0.906 0.107
O -0.950 -1.496 -1.003
H 1.558 1.280 -1.826
H 0.701 0.696 1.764
H 0.446 -2.391 0.797
H -1.508 0.964 0.919

15
O=C1NC(=O)[C@H](S)[C@@H]1[N+](=O)[O-] conformer 2, 3.95 kJ/mol
O 0.356 -2.563 0.887
C 0.030 -1.433 0.657
N -1.240 -0.903 0.749
C -1.326 0.441 0.434
O -2.338 1.069 0.293
C 0.107 0.967 0.375
S 0.337 2.290 -0.832
C 0.949 -0.299 0.187
N 1.242 -0.532 -1.266
O 0.305 -0.895 -1.957
O 2.375 -0.302 -1.642
H -2.054 -1.475 0.913
H 0.324 1.349 1.374
H -0.970 2.583 -0.871
H 1.903 -0.298 0.699

N#C/C=C/Cc1ccccc1

{"conformer": "1", "shape": "C3-C4-C5-C6 0°; C4-C5-C6-C7 89°", "delta_e_kj_per_mol": 0.00}
{"conformer": "2", "shape": "C3-C4-C5-C6 -120°; C4-C5-C6-C7 83°", "delta_e_kj_per_mol": 3.30}

N=CB(O)O

{"conformer": "1", "shape": "N1-C2-B3-O4 -179°; C2-B3-O4-H8 180°; C2-B3-O5-H9 0°; hydrogen bond O5-H···N1 2.26 Å", "delta_e_kj_per_mol": 0.00}
{"conformer": "2", "shape": "N1-C2-B3-O4 176°; C2-B3-O4-H8 180°; C2-B3-O5-H9 -1°", "delta_e_kj_per_mol": 21.04}
{"conformer": "3", "shape": "N1-C2-B3-O4 180°; C2-B3-O4-H8 180°; C2-B3-O5-H9 179°", "delta_e_kj_per_mol": 34.43}

9
N=CB(O)O conformer 1, 0.00 kJ/mol
N -1.348 -0.007 -1.074
C -0.164 -0.424 -0.815
B 0.474 0.099 0.533
O 1.729 -0.283 0.874
O -0.257 0.924 1.317
H -1.700 -0.381 -1.954
H 0.370 -1.100 -1.486
H 2.009 0.099 1.709
H -1.113 1.073 0.896

9
N=CB(O)O conformer 2, 21.04 kJ/mol
N -1.716 -0.082 0.974
C -0.446 0.084 1.011
B 0.552 0.048 -0.215
O 1.852 0.328 0.044
O 0.178 -0.241 -1.491
H -2.040 -0.249 0.018
H -0.030 0.274 2.000
H 2.400 0.285 -0.743
H -0.751 -0.448 -1.597

9
N=CB(O)O conformer 3, 34.43 kJ/mol
N -1.550 0.151 1.222
C -1.035 0.208 0.051
B 0.500 -0.079 -0.170
O 0.932 0.002 -1.463
O 1.277 -0.379 0.900
H -2.548 0.362 1.185
H -1.639 0.453 -0.828
H 1.864 -0.168 -1.599
H 2.198 -0.551 0.702

CC#C[C@@H]1C(=O)NC(=O)[C@@H]1CC(C)=O

{"conformer": "1", "shape": "C8-C10-C11-C12 174°; C10-C11-C12-C13 166°", "delta_e_kj_per_mol": 0.00}
{"conformer": "2", "shape": "C8-C10-C11-C12 173°; C10-C11-C12-C13 168°", "delta_e_kj_per_mol": 0.18}
{"conformer": "3", "shape": "C8-C10-C11-C12 74°; C10-C11-C12-C13 -138°", "delta_e_kj_per_mol": 7.58}
{"conformer": "4", "shape": "C8-C10-C11-C12 172°; C10-C11-C12-C13 -34°", "delta_e_kj_per_mol": 12.76}

CC#C[C@@H]1C(=O)NC(=O)[C@H]1CC(C)=O

{"conformer": "1", "shape": "C8-C10-C11-C12 57°; C10-C11-C12-C13 -176°", "delta_e_kj_per_mol": 0.00}
{"conformer": "2", "shape": "C8-C10-C11-C12 -73°; C10-C11-C12-C13 134°", "delta_e_kj_per_mol": 8.56}
{"conformer": "3", "shape": "C8-C10-C11-C12 -72°; C10-C11-C12-C13 135°", "delta_e_kj_per_mol": 8.61}
{"conformer": "4", "shape": "C8-C10-C11-C12 -173°; C10-C11-C12-C13 178°", "delta_e_kj_per_mol": 10.59}
{"conformer": "5", "shape": "C8-C10-C11-C12 176°; C10-C11-C12-C13 77°", "delta_e_kj_per_mol": 11.66}